## Computed proton affinities of COC1(F)SC1[N+](=O)[O-] (isolated molecules, 298.15 K, from a machine-learned potential, ±0.5 kcal/mol)

ion formed	atom	proton affinity (kcal/mol)
C[OH+]C1(F)SC1[N+](=O)[O-]	O	165.1